# Bond strengths of COc1cncc(N)c1 (computed, gas phase, 298.15 K, machine-learned potential, ±0.02 eV)

| bond | radicals formed | bond dissociation enthalpy (eV) |
| --- | --- | --- |
| C-H | COc1[c]c(N)cnc1 + [H] | 4.908 |
| C-H | COc1cn[c]c(N)c1 + [H] | 4.640 |
| C-H | COc1[c]ncc(N)c1 + [H] | 4.621 |
| C-N | COc1c[c]cnc1 + [NH2] | 4.507 |
| C-O | C[O] + Nc1c[c]cnc1 | 4.394 |
| C-H | [CH2]Oc1cncc(N)c1 + [H] | 4.242 |
| N-H | COc1cncc([NH])c1 + [H] | 3.918 |
| C-O | [CH3] + Nc1cncc([O])c1 | 2.794 |